# Enthalpies of isomers of C15H23N5O3S, calculated (gas phase, 298.15 K, ±0.3 kcal/mol)

| isomer | enthalpy above the lowest of these (kcal/mol) |
| --- | --- |
| N#C[C@H]1CC[C@](CN)([N+](=O)[O-])C[C@@H](N(CCO)Cc2cc[nH]c2)S1 | 0.0 |
| N#C[C@H]1CC[C@@](CN)([N+](=O)[O-])C[C@H](N(CCO)Cc2cc[nH]c2)S1 | 1.1 |
| N#C[C@H]1CC[C@](CN)([N+](=O)[O-])C[C@H](N(CCO)Cc2cc[nH]c2)S1 | 1.6 |
| N#C[C@H]1CC[C@@](CN)([N+](=O)[O-])C[C@@H](N(CCO)Cc2cc[nH]c2)S1 | 3.7 |